Bonds broken and formed (computed, isolated molecules, 298.15 K, bond dissociation enthalpies in kJ/mol, machine-learned potential, ±2 kJ/mol)

CCC1CCCN1 + [H][H] (hydrogen) -> CC (ethane) + C1CCNC1 (pyrrolidine)
Broken: C-C in CCC1CCCN1 339.6, H-H in [H][H] (hydrogen) 435.4
Formed: C-H in CC (ethane) 422.8, C-H in C1CCNC1 (pyrrolidine) 378.7
ΔH = 775.0 - 801.5 = -26.5 kJ/mol

CC(=O)c1cc(C(F)(F)F)on1 + OO (hydrogen peroxide) -> OC(F)(F)F + CC(=O)c1cc(O)on1
Broken: C-C in CC(=O)c1cc(C(F)(F)F)on1 466.9, O-O in OO (hydrogen peroxide) 209.5
Formed: C-O in OC(F)(F)F 479.6, C-O in CC(=O)c1cc(O)on1 498.5
ΔH = 676.4 - 978.1 = -301.7 kJ/mol

C=CC(O)OC=Cc1cccs1 + Cl (hydrogen chloride) -> C=CC(O)OC=Cc1cc(Cl)cs1 + [H][H] (hydrogen)
Broken: C-H in C=CC(O)OC=Cc1cccs1 482.9, Cl-H in Cl (hydrogen chloride) 431.1
Formed: C-Cl in C=CC(O)OC=Cc1cc(Cl)cs1 402.5, H-H in [H][H] (hydrogen) 435.4
ΔH = 914.0 - 837.9 = 76.1 kJ/mol

C=CSC(C=C)[Si](C)(C)C + Cl (hydrogen chloride) -> C=CCl (vinyl chloride) + C=CSC[Si](C)(C)C
Broken: C-C in C=CSC(C=C)[Si](C)(C)C 377.2, Cl-H in Cl (hydrogen chloride) 431.1
Formed: C-Cl in C=CCl (vinyl chloride) 396.0, C-H in C=CSC[Si](C)(C)C 371.8
ΔH = 808.3 - 767.8 = 40.5 kJ/mol